Reaction energies, calculated (gas phase, 298.15 K, ±3 kJ/mol):

reaction	reaction enthalpy (kJ/mol)	Gibbs energy of reaction (kJ/mol)
CCc1cc2ccc(CN)cc2o1 + chlorine (ClCl) ⇌ CCc1cc2cc(Cl)c(CN)cc2o1 + hydrogen chloride (Cl)	-125	-121
CCc1cc2ccc(CN)cc2o1 + chlorine (ClCl) ⇌ CCc1oc2cc(CN)ccc2c1Cl + hydrogen chloride (Cl)	-114	-113
CCc1cc2ccc(CN)cc2o1 + nitric acid (O[N+](=O)[O-]) ⇌ CCc1cc2c([N+](=O)[O-])cc(CN)cc2o1 + water (O)	-132	-126
CCc1cc2ccc(CN)cc2o1 + chlorine (ClCl) ⇌ CC(Cl)c1cc2ccc(CN)cc2o1 + hydrogen chloride (Cl)	-119	-116